Computed conformers (gas phase, atoms numbered as in the SMILES, hydrogens last, ±0.4 kJ/mol):

Cc1ccc(C[C@H](Br)N=O)cc1:

conformer: shape | relative energy (kJ/mol)
1: C4-C5-C6-C7 -91°; C5-C6-C7-Br8 -177°; C6-C7-N9-O10 -130° | 0.00
2: C4-C5-C6-C7 -96°; C5-C6-C7-Br8 63°; C6-C7-N9-O10 126° | 0.74
3: C4-C5-C6-C7 -79°; C5-C6-C7-Br8 -68°; C6-C7-N9-O10 -123° | 1.92
4: C4-C5-C6-C7 -103°; C5-C6-C7-Br8 -171°; C6-C7-N9-O10 15° | 4.13
5: C4-C5-C6-C7 101°; C5-C6-C7-Br8 -70°; C6-C7-N9-O10 10° | 4.45

NC/C=C/CCC(=O)O:

1: H10-N1-C2-C3 63°; N1-C2-C3-C4 117°; C3-C4-C5-C6 -116°; C4-C5-C6-C7 -68°; C5-C6-C7-O8 -10° | 0.00
2: H10-N1-C2-C3 -63°; N1-C2-C3-C4 -116°; C3-C4-C5-C6 -114°; C4-C5-C6-C7 -67°; C5-C6-C7-O8 -11° | 0.18
3: H10-N1-C2-C3 64°; N1-C2-C3-C4 116°; C3-C4-C5-C6 -111°; C4-C5-C6-C7 71°; C5-C6-C7-O8 27° | 0.65
4: H10-N1-C2-C3 177°; N1-C2-C3-C4 123°; C3-C4-C5-C6 -116°; C4-C5-C6-C7 -178°; C5-C6-C7-O8 3° | 0.68
5: H10-N1-C2-C3 -64°; N1-C2-C3-C4 -117°; C3-C4-C5-C6 -117°; C4-C5-C6-C7 -178°; C5-C6-C7-O8 1° | 1.07

NC/C=C\CCC(=O)O:

1: H10-N1-C2-C3 -59°; N1-C2-C3-C4 108°; C3-C4-C5-C6 -119°; C4-C5-C6-C7 68°; C5-C6-C7-O8 21°; hydrogen bond N1-H···O8 2.27 Å | 0.00
2: H10-N1-C2-C3 -179°; N1-C2-C3-C4 112°; C3-C4-C5-C6 -89°; C4-C5-C6-C7 66°; C5-C6-C7-O8 77°; hydrogen bond O9-H···N1 1.95 Å | 3.12
3: H10-N1-C2-C3 63°; N1-C2-C3-C4 95°; C3-C4-C5-C6 -60°; C4-C5-C6-C7 -52°; C5-C6-C7-O8 -76°; hydrogen bond O9-H···N1 1.86 Å | 4.43
4: H10-N1-C2-C3 -176°; N1-C2-C3-C4 -127°; C3-C4-C5-C6 -110°; C4-C5-C6-C7 70°; C5-C6-C7-O8 28° | 4.59
5: H10-N1-C2-C3 -52°; N1-C2-C3-C4 -67°; C3-C4-C5-C6 98°; C4-C5-C6-C7 -146°; C5-C6-C7-O8 -113°; hydrogen bond O9-H···N1 1.86 Å | 4.59

C=C(CO/C=C\c1ccncc1)c1ccco1:

1: C1-C2-C3-O4 -125°; C2-C3-O4-C5 66°; C3-O4-C5-C6 -166°; C5-C6-C7-C8 169°; C1-C2-C13-C14 177° | 0.00
2: C1-C2-C3-O4 -128°; C2-C3-O4-C5 63°; C3-O4-C5-C6 -164°; C5-C6-C7-C8 -14°; C1-C2-C13-C14 175° | 0.05
3: C1-C2-C3-O4 -120°; C2-C3-O4-C5 -179°; C3-O4-C5-C6 168°; C5-C6-C7-C8 1°; C1-C2-C13-C14 178° | 2.42

COC(=O)c1ccc(S(C)(=O)=O)nn1:

1: C1-O2-C3-O4 0°; O2-C3-C5-C6 179°; C7-C8-S9-C10 140° | 0.00
2: C1-O2-C3-O4 0°; O2-C3-C5-C6 -180°; C7-C8-S9-C10 -169° | 0.71
3: C1-O2-C3-O4 0°; O2-C3-C5-C6 -2°; C7-C8-S9-C10 -141° | 6.99
4: C1-O2-C3-O4 0°; O2-C3-C5-C6 1°; C7-C8-S9-C10 175° | 7.77

O=C[C@H](/C=C/CF)C1CCC1:

1: O1-C2-C3-C4 9°; C2-C3-C4-C5 136°; C4-C5-C6-F7 -121°; C2-C3-C8-C9 75° | 0.00
2: O1-C2-C3-C4 -115°; C2-C3-C4-C5 -112°; C4-C5-C6-F7 -123°; C2-C3-C8-C9 -65° | 0.22
3: O1-C2-C3-C4 115°; C2-C3-C4-C5 -27°; C4-C5-C6-F7 0°; C2-C3-C8-C9 -174° | 0.35
4: O1-C2-C3-C4 118°; C2-C3-C4-C5 -27°; C4-C5-C6-F7 -121°; C2-C3-C8-C9 -68° | 0.64
5: O1-C2-C3-C4 26°; C2-C3-C4-C5 128°; C4-C5-C6-F7 -121°; C2-C3-C8-C9 63° | 3.94